Geometry (calculated, gas phase, Å, at the energy minimum)

35
C10H14Cl2N3O5P
O -1.5462 3.9018 -4.0740
C -0.2987 -3.1260 3.2420
H 4.1249 -2.9604 5.0671
Cl -0.7153 -3.2805 -0.1289
H -1.9654 4.8464 -2.2715
H -0.0106 -3.4611 4.2369
P 1.1761 -3.2041 2.1546
H -3.5995 3.1286 -1.5826
N 1.2292 0.5199 -2.9943
C -2.4464 4.1997 -3.0063
C 2.6621 -2.1649 4.2271
H -0.0985 -1.3628 1.0602
C 1.0699 -0.8019 -1.2688
O 1.8638 -0.5125 -2.2897
H -3.3348 4.7041 -3.3914
C 2.1468 -1.7829 2.8732
H -3.3419 2.2573 -3.0967
H -1.0581 -3.8026 2.8540
N -0.0160 -0.0957 -1.2075
C -1.7451 2.0975 -1.7165
O 2.0550 -2.0408 5.2598
H -2.1330 1.2655 -1.1399
N -0.8289 1.6125 -2.6799
C 0.1260 0.7130 -2.3080
H -0.7111 -2.1197 3.3205
O 2.6230 -2.2879 -0.3116
C -2.8657 2.8999 -2.3542
C 1.5061 -1.8358 -0.2861
H -1.2169 4.7246 -4.4382
H 1.5113 -0.9048 2.9845
H 2.9788 -1.5793 2.2028
Cl -0.9214 3.1308 -0.4339
C 0.4601 -2.2405 0.7348
H -0.5713 2.2720 -3.4018
O 3.8916 -2.7096 4.1642

Structure: C[P@](CC(=O)O)[C@H](Cl)C(=O)c1nc(N[C@@H](Cl)CCO)no1

35
C10H14Cl2N3O5P
H 0.8131 0.2905 -0.9454
C 1.8585 0.5205 -1.1168
H -2.7483 -2.8172 0.5779
H -0.2780 -2.5280 2.2609
C -2.3398 0.7095 1.8988
H 0.1309 -1.0593 1.3651
H -0.2594 -1.9283 -1.5621
H 3.1360 1.9724 -0.3601
H -0.2331 -0.3419 -3.0261
O -1.7998 -0.2667 -1.1642
H 3.1904 0.8167 -2.7865
H -3.6739 -1.3240 0.3177
O 0.4008 -1.0665 -2.9866
N 2.1601 1.7197 -0.4049
O -0.8278 -2.2588 -0.8327
C -1.3992 1.4997 2.7796
O 0.8729 2.4512 2.7378
H 2.3650 -1.4524 -3.1231
C 1.4813 1.8946 0.7774
Cl 2.7596 -0.9039 -0.4164
C -1.7498 -1.3296 -0.5793
H 1.5703 1.4928 -2.9543
C -0.4086 -1.4462 2.2255
N 0.1997 1.4354 0.9024
C -2.6848 -1.7320 0.5203
H 1.7486 -0.4347 -4.4282
H 0.0164 -1.0341 3.1415
Cl -4.0242 1.1774 2.2109
C 2.1321 0.6255 -2.5988
C 1.7036 -0.6222 -3.3545
C -0.0953 1.7975 2.1093
N 1.9526 2.5090 1.8341
O -1.6234 1.8555 3.9070
P -2.2189 -1.1408 2.2217
H -2.1276 0.9185 0.8526

Structure: C[P@](CC(=O)O)[C@@H](Cl)C(=O)c1nc(N[C@H](Cl)CCO)no1

18
C4H10N3P
N 1.2554 -2.0443 2.3137
H -1.8692 -0.5400 2.1864
H 2.0124 0.6610 0.5606
H 2.3394 0.8835 -1.1574
N 0.1433 0.0394 2.4210
H 0.3380 0.9289 -3.0960
H -0.1279 -0.6525 -2.4440
H -2.0576 -0.0804 -0.1968
H 1.7020 -0.6675 -0.5808
P -0.0236 1.0876 -0.7049
H -1.4876 1.1585 1.8944
N 0.6710 -1.0701 2.3363
H -1.3478 0.6151 -2.6921
H -0.6889 -1.1564 0.0482
C -1.1539 0.1398 1.7177
C 1.6650 0.4147 -0.4408
C -0.3190 0.4208 -2.3911
C -1.0510 -0.1380 0.2256

Structure: CP(C)CCN=[N+]=[N-]

57
C18H33BO4S
C -0.2361 1.3086 2.3064
H -1.2763 -1.2380 -1.3635
H 1.3829 3.0714 3.6795
H -3.0098 -2.3193 -3.7069
H -0.8927 -1.2059 -4.3788
H 2.4976 -1.6916 -1.0717
H -0.5496 2.2456 -1.0486
H 0.7197 0.8118 2.4736
H 2.0752 0.3620 -2.4173
C -1.4126 -0.8714 -3.4728
C 0.8850 0.6881 -0.6791
C -1.2347 0.6377 -3.3504
H 3.1871 -3.3859 0.6158
C -0.6029 2.2450 3.4793
C 0.7251 -1.2604 -2.2027
H 0.7128 0.8336 -4.1995
C 2.1802 -3.6403 0.9419
C -0.2566 2.1935 1.0553
H -3.4231 -0.9385 -2.6913
H -0.9239 -2.6440 -2.3424
H 0.6508 2.8111 1.0486
O 1.4221 -4.2221 -1.5014
C -1.2568 3.4825 2.8162
C 0.6134 2.6246 4.3127
H -0.1285 -3.0928 1.9990
O 2.7737 -2.5275 3.1188
S 1.0716 -3.3635 -0.4071
H 0.3370 2.1025 -3.0596
H 2.1412 -4.7267 1.0676
C 1.0140 0.2508 -2.1740
C -0.3614 1.4832 -0.2886
C -0.7695 -1.5662 -2.2763
C 1.0273 -0.6288 0.1266
H -1.4921 3.9727 0.6843
H -1.6726 1.1348 -4.2190
H -3.3475 -0.7492 -4.4435
C 1.4173 -1.6901 -0.9024
H -1.2398 0.8299 -0.2749
C -1.4458 3.1082 1.3470
H -1.3240 1.7481 4.1295
O 0.4756 -2.8136 2.7036
C 0.2363 1.0290 -3.2346
B 1.7617 -2.9485 2.3139
C -2.8827 -1.2432 -3.5898
H 1.0461 1.7525 4.8036
H 1.7404 1.3326 -0.4600
O -0.2699 -3.4477 0.1336
H 1.2123 -1.7296 -3.0596
H 1.7580 -0.5500 0.9304
H -2.1862 3.7731 3.3039
H -2.3694 2.5372 1.2129
H 2.4397 -2.1698 3.9451
H 0.3530 3.3519 5.0824
H -0.9920 0.5264 2.1962
H 0.0723 -0.8972 0.5777
H -0.5758 4.3336 2.8892
H -1.7967 0.9800 -2.4784

Structure: C[C@H]1CC[C@H](C[C@H]2C[C@@H](S(=O)(=O)CB(O)O)[C@H]3C[C@@H](C)CC[C@@H]23)C1